Computed geometry of CS(=O)(=O)c1cccc(C[SiH3])c1, C8H12O2SSi (isolated molecules, Å, at the energy minimum):

24
CS(=O)(=O)c1cccc(C[SiH3])c1 C8H12O2SSi
Si 2.956 -1.147 1.311
C 0.609 0.368 1.204
H -0.649 -1.335 0.779
H 1.634 2.242 1.389
H -1.658 2.224 -1.365
C 1.489 -0.357 2.181
C -1.007 1.719 -0.667
C -1.220 0.379 -0.366
C 0.032 2.383 -0.027
C 0.831 1.712 0.893
C -0.430 -0.299 0.555
O -2.887 -1.614 -0.358
O -3.519 0.469 -1.570
H -2.543 -1.657 -3.169
C -1.766 -1.111 -2.639
H 0.924 -1.137 2.694
H 3.806 -1.870 2.277
H 2.463 -2.090 0.288
S -2.530 -0.489 -1.171
H 0.214 3.427 -0.235
H -1.410 -0.276 -3.235
H 3.752 -0.095 0.648
H -0.953 -1.775 -2.360
H 1.860 0.329 2.944

Rotational constants (GHz): 1.325, 0.406, 0.351